# Interaction energies of O and S=C=S, O···S (computed, isolated molecules, molecules kept rigid in the shapes that they have in contact, zero with the same shapes far apart, from a machine-learned potential, ±0.1 kcal/mol)

distance (Å): energy (kcal/mol)
2.74: -0.5
2.94: -1.4
3.14: -1.6
3.34: -1.5
3.54: -1.3
3.84: -1.0
4.14: -0.7
4.64: -0.5
5.14: -0.3
6.14: -0.1
7.14: -0.1
9.14: 0.0